# Conformers (computed, gas phase, atoms numbered as in the SMILES, hydrogens last, from a machine-learned potential, ±0.4 kJ/mol)

## C[Si](C)(C)C[P@@H]Cc1ccccc1

conformer	shape	relative energy (kJ/mol)
1	C1-Si2-C5-P6 179°; Si2-C5-P6-C7 -166°; C5-P6-C7-C8 50°; P6-C7-C8-C9 80°	0.00
2	C1-Si2-C5-P6 -171°; Si2-C5-P6-C7 90°; C5-P6-C7-C8 51°; P6-C7-C8-C9 79°	2.61
3	C1-Si2-C5-P6 -66°; Si2-C5-P6-C7 -173°; C5-P6-C7-C8 -70°; P6-C7-C8-C9 -72°	2.88
4	C1-Si2-C5-P6 54°; Si2-C5-P6-C7 -172°; C5-P6-C7-C8 -72°; P6-C7-C8-C9 -77°	2.97
5	C1-Si2-C5-P6 -60°; Si2-C5-P6-C7 -168°; C5-P6-C7-C8 168°; P6-C7-C8-C9 82°	5.09

## C[Si](C)(C)C[P@@H]c1ccc(Cl)cc1

conformer	shape	relative energy (kJ/mol)
1	C1-Si2-C5-P6 -164°; Si2-C5-P6-C7 -50°; C5-P6-C7-C8 110°	0.00
2	C1-Si2-C5-P6 -62°; Si2-C5-P6-C7 79°; C5-P6-C7-C8 53°	0.65
3	C1-Si2-C5-P6 57°; Si2-C5-P6-C7 -170°; C5-P6-C7-C8 -90°	0.67

## C[Si](C)(C)[P@@H]CB(O)O

conformer	shape	relative energy (kJ/mol)
1	C1-Si2-P5-C6 -170°; Si2-P5-C6-B7 -82°; P5-C6-B7-O8 141°; C6-B7-O8-H22 179°; C6-B7-O9-H23 5°	0.00
2	C1-Si2-P5-C6 -48°; Si2-P5-C6-B7 176°; P5-C6-B7-O8 30°; C6-B7-O8-H22 -5°; C6-B7-O9-H23 -179°	0.99
3	C1-Si2-P5-C6 -52°; Si2-P5-C6-B7 167°; P5-C6-B7-O8 108°; C6-B7-O8-H22 -178°; C6-B7-O9-H23 1°	7.45
4	C1-Si2-P5-C6 -45°; Si2-P5-C6-B7 -70°; P5-C6-B7-O8 126°; C6-B7-O8-H22 2°; C6-B7-O9-H23 -180°	9.34